## Computed isomers (gas phase, 298.15 K)

### C9H11NO3 (±0.02 eV)

isomer	relative enthalpy (eV)
O=C(O)[C@H](NC1CC1)c1ccco1	1.667
C=CC[C@H](Nc1ccco1)C(=O)O	1.258
COc1ccc(NCC(=O)O)cc1	0.418
COc1ccc([C@H](N)C(=O)O)cc1	0.282
N[C@H](O)C(=O)OCc1ccccc1	0.178
O=C(O)[C@H](O)NCc1ccccc1	0.000

### C10H12O3 (±0.01 eV)

isomer	relative enthalpy (eV)
CC(=O)O[C@@H]1C=C[C@H]([C@H]2CO2)C=C1	0.003
CC(=O)O[C@@H]1C=C[C@@H]([C@H]2CO2)C=C1	0.000

### C10H19N7O3 (±0.013 eV)

isomer	relative enthalpy (eV)
CN(C)[C@H]1C[C@@]2(Cc3nnon3)N[C@]2(NN)[C@](C)(O)O1	2.054
CN(C)[C@H]1C[C@]2(Cc3nnon3)N[C@@]2(NN)[C@@](C)(O)O1	2.045
CN(C)[C@H]1C[C@]2(Cc3nnon3)N[C@@]2(NN)[C@](C)(O)O1	1.987
CN(C)[C@H]1C[C@]2(Cc3nnon3)N[C@]2(NN)[C@](C)(O)O1	0.000